Molecules in contact, calculated (gas phase, best geometry found, against the relaxed molecules far apart, ±0.1 kcal/mol)

pair                                   binding energy (kcal/mol)
C=CCC(=C)C with bromomethane, CBr      2.9
C=CC[C@@H](C)F with bromomethane, CBr  3.7
OCC/C=N/O with methanol, CO            6.2
CN(C)CCl with hydrogen fluoride, F     10.7